Calculated enthalpies of homolysis of N=C(Cc1cccs1)c1ccc([N+](=O)[O-])cc1 (gas phase, 298.15 K, some bonds left out, ±0.6 kcal/mol)

| bond | radicals formed | enthalpy of homolysis (kcal/mol) |
| --- | --- | --- |
| C-H | N=C(Cc1cc[c]s1)c1ccc([N+](=O)[O-])cc1 + hydrogen atom, [H] | 117.9 |
| C-H | N=C(Cc1c[c]cs1)c1ccc([N+](=O)[O-])cc1 + hydrogen atom, [H] | 115.7 |
| C-H | N=C(Cc1cccs1)c1c[c]c([N+](=O)[O-])cc1 + hydrogen atom, [H] | 115.6 |
| C-H | N=C(Cc1[c]ccs1)c1ccc([N+](=O)[O-])cc1 + hydrogen atom, [H] | 115.6 |
| C-H | N=C(Cc1cccs1)c1[c]cc([N+](=O)[O-])cc1 + hydrogen atom, [H] | 111.9 |
| C-C | N=[C]Cc1cccs1 + O=[N+]([O-])c1cc[c]cc1 | 105.0 |
| C-C | [CH2]C(=N)c1ccc([N+](=O)[O-])cc1 + [c]1cccs1 | 99.5 |
| N-H | [N]=C(Cc1cccs1)c1ccc([N+](=O)[O-])cc1 + hydrogen atom, [H] | 92.9 |
| C-H | N=C([CH]c1cccs1)c1ccc([N+](=O)[O-])cc1 + hydrogen atom, [H] | 81.0 |
| C-C | N=[C]c1ccc([N+](=O)[O-])cc1 + [CH2]c1cccs1 | 73.7 |